# Computed bond dissociation enthalpy by substituent (gas phase, 298.15 K, from a machine-learned potential, ±2 kJ/mol)

substituent      molecule                             product                                      bond dissociation enthalpy (kJ/mol)
hydroxymethyl    O=C(NC(CO)C(F)(F)F)c1ccccc1          O=C(NC(CO)C(F)(F)F)c1c[c]ccc1 + [H]          472
bromo            O=C(NC(Br)C(F)(F)F)c1ccccc1          O=C(NC(Br)C(F)(F)F)c1c[c]ccc1 + [H]          473
ethynyl          C#CC(NC(=O)c1ccccc1)C(F)(F)F         C#CC(NC(=O)c1c[c]ccc1)C(F)(F)F + [H]         473
H                O=C(NCC(F)(F)F)c1ccccc1              O=C(NCC(F)(F)F)c1c[c]ccc1 + [H]              473
methoxy          COC(NC(=O)c1ccccc1)C(F)(F)F          COC(NC(=O)c1c[c]ccc1)C(F)(F)F + [H]          473
methylthio       CSC(NC(=O)c1ccccc1)C(F)(F)F          CSC(NC(=O)c1c[c]ccc1)C(F)(F)F + [H]          473
dimethylamino    CN(C)C(NC(=O)c1ccccc1)C(F)(F)F       CN(C)C(NC(=O)c1c[c]ccc1)C(F)(F)F + [H]       473
cyano            N#CC(NC(=O)c1ccccc1)C(F)(F)F         N#CC(NC(=O)c1c[c]ccc1)C(F)(F)F + [H]         474
methyl           CC(NC(=O)c1ccccc1)C(F)(F)F           CC(NC(=O)c1c[c]ccc1)C(F)(F)F + [H]           473
amino            NC(NC(=O)c1ccccc1)C(F)(F)F           NC(NC(=O)c1c[c]ccc1)C(F)(F)F + [H]           473
formyl           O=CC(NC(=O)c1ccccc1)C(F)(F)F         O=CC(NC(=O)c1c[c]ccc1)C(F)(F)F + [H]         473
acetamido        CC(=O)NC(NC(=O)c1ccccc1)C(F)(F)F     CC(=O)NC(NC(=O)c1c[c]ccc1)C(F)(F)F + [H]     473
chloro           O=C(NC(Cl)C(F)(F)F)c1ccccc1          O=C(NC(Cl)C(F)(F)F)c1c[c]ccc1 + [H]          473
acetoxy          CC(=O)OC(NC(=O)c1ccccc1)C(F)(F)F     CC(=O)OC(NC(=O)c1c[c]ccc1)C(F)(F)F + [H]     473
methylsulfonyl   CS(=O)(=O)C(NC(=O)c1ccccc1)C(F)(F)F  CS(=O)(=O)C(NC(=O)c1c[c]ccc1)C(F)(F)F + [H]  473
mercapto         O=C(NC(S)C(F)(F)F)c1ccccc1           O=C(NC(S)C(F)(F)F)c1c[c]ccc1 + [H]           473
vinyl            C=CC(NC(=O)c1ccccc1)C(F)(F)F         C=CC(NC(=O)c1c[c]ccc1)C(F)(F)F + [H]         473
methoxycarbonyl  COC(=O)C(NC(=O)c1ccccc1)C(F)(F)F     COC(=O)C(NC(=O)c1c[c]ccc1)C(F)(F)F + [H]     473
tert-butyl       CC(C)(C)C(NC(=O)c1ccccc1)C(F)(F)F    CC(C)(C)C(NC(=O)c1c[c]ccc1)C(F)(F)F + [H]    472
carboxy          O=C(NC(C(=O)O)C(F)(F)F)c1ccccc1      O=C(NC(C(=O)O)C(F)(F)F)c1c[c]ccc1 + [H]      473

substituent    molecule               product                        bond dissociation enthalpy (kJ/mol)
ethyl          CCCC(Br)CC             [CH2]CC + CC[CH]Br             374
4-cyanophenyl  CCCC(Br)c1ccc(C#N)cc1  [CH2]CC + N#Cc1ccc([CH]Br)cc1  325
acetoxy        CCCC(Br)OC(C)=O        [CH2]CC + CC(=O)O[CH]Br        386
H              CCCCBr                 [CH2]CC + [CH2]Br              376
isopropenyl    C=C(C)C(Br)CCC         C=C(C)[CH]Br + [CH2]CC         324
benzyl         CCCC(Br)Cc1ccccc1      [CH2]CC + Br[CH]Cc1ccccc1      376
2-furyl        CCCC(Br)c1ccco1        [CH2]CC + Br[CH]c1ccco1        322
hydroxymethyl  CCCC(Br)CO             [CH2]CC + OC[CH]Br             381

substituent      molecule                        product                                  bond dissociation enthalpy (kJ/mol)
carbamoyl        CC(=O)OCNC(=O)C(N)C(N)=O        CC(=O)O[CH]NC(=O)C(N)C(N)=O + [H]        401
4-chlorophenyl   CC(=O)OCNC(=O)C(N)c1ccc(Cl)cc1  CC(=O)O[CH]NC(=O)C(N)c1ccc(Cl)cc1 + [H]  410
phenyl           CC(=O)OCNC(=O)C(N)c1ccccc1      CC(=O)O[CH]NC(=O)C(N)c1ccccc1 + [H]      415
nitro            CC(=O)OCNC(=O)C(N)[N+](=O)[O-]  CC(=O)O[CH]NC(=O)C(N)[N+](=O)[O-] + [H]  415
dimethylamino    CC(=O)OCNC(=O)C(N)N(C)C         CC(=O)O[CH]NC(=O)C(N)N(C)C + [H]         410
formyl           CC(=O)OCNC(=O)C(N)C=O           CC(=O)O[CH]NC(=O)C(N)C=O + [H]           411
isopropyl        CC(=O)OCNC(=O)C(N)C(C)C         CC(=O)O[CH]NC(=O)C(N)C(C)C + [H]         411
ethynyl          C#CC(N)C(=O)NCOC(C)=O           C#CC(N)C(=O)N[CH]OC(C)=O + [H]           413
hydroxymethyl    CC(=O)OCNC(=O)C(N)CO            CC(=O)O[CH]NC(=O)C(N)CO + [H]            402
vinyl            C=CC(N)C(=O)NCOC(C)=O           C=CC(N)C(=O)N[CH]OC(C)=O + [H]           411
trifluoromethyl  CC(=O)OCNC(=O)C(N)C(F)(F)F      CC(=O)O[CH]NC(=O)C(N)C(F)(F)F + [H]      411
bromo            CC(=O)OCNC(=O)C(N)Br            CC(=O)O[CH]NC(=O)C(N)Br + [H]            410
hydroxy          CC(=O)OCNC(=O)C(N)O             CC(=O)O[CH]NC(=O)C(N)O + [H]             412
acetamido        CC(=O)NC(N)C(=O)NCOC(C)=O       CC(=O)NC(N)C(=O)N[CH]OC(C)=O + [H]       410
methylsulfonyl   CC(=O)OCNC(=O)C(N)S(C)(=O)=O    CC(=O)O[CH]NC(=O)C(N)S(C)(=O)=O + [H]    406
amino            CC(=O)OCNC(=O)C(N)N             CC(=O)O[CH]NC(=O)C(N)N + [H]             416
acetoxy          CC(=O)OCNC(=O)C(N)OC(C)=O       CC(=O)O[CH]NC(=O)C(N)OC(C)=O + [H]       409
tert-butyl       CC(=O)OCNC(=O)C(N)C(C)(C)C      CC(=O)O[CH]NC(=O)C(N)C(C)(C)C + [H]      409
methyl           CC(=O)OCNC(=O)C(C)N             CC(=O)O[CH]NC(=O)C(C)N + [H]             409
methylthio       CSC(N)C(=O)NCOC(C)=O            CSC(N)C(=O)N[CH]OC(C)=O + [H]            415